Proton affinities of OC(Cl)c1ccc(Cl)cc1, calculated (isolated molecules, 298.15 K, from a machine-learned potential, ±0.02 eV)

ion formed,atom,proton affinity (eV)
[OH2+]C(Cl)c1ccc(Cl)cc1,O,7.804